Dissociation curves of CSC[S@@](C)=O and ClC(Cl)Cl, O···H (calculated, gas phase, molecules kept rigid in the shapes that they have in contact, zero with the same shapes far apart, machine-learned potential, ±0.4 kJ/mol)

distance (Å)  interaction energy (kJ/mol)
1.60          -13.9
1.80          -30.2
2.00          -33.8
2.20          -31.8
2.40          -27.9
2.70          -21.4
3.00          -16.0
3.50          -9.9
4.00          -6.2
5.00          -2.8
6.00          -1.4
8.00          -0.5